Relaxed molecules, computed positions (Å). Atoms in the order of the SMILES, hydrogens last

16
C6H8ClN
C -3.338 -0.225 0.617
C -2.052 0.146 0.553
C -1.083 -0.588 -0.237
C 0.237 -0.330 -0.360
C 0.913 0.777 0.305
N 2.168 1.039 0.320
C 3.063 0.124 -0.345
Cl 3.015 0.316 -2.130
H -4.055 0.321 1.210
H -3.693 -1.092 0.075
H -1.728 1.014 1.110
H -1.482 -1.438 -0.780
H 0.823 -0.972 -1.002
H 0.293 1.477 0.855
H 2.840 -0.921 -0.137
H 4.081 0.350 -0.055

Bonds of each atom but hydrogen, with their lengths:
C1: C2 1.340, H9 1.079, H10 1.082
C2: C1 1.340, C3 1.450, H11 1.081
C3: C2 1.450, C4 1.351, H12 1.085
C4: C3 1.351, C5 1.458, H13 1.081
C5: C4 1.458, N6 1.282, H14 1.085
N6: C5 1.282, C7 1.442
C7: N6 1.442, Cl8 1.796, H15 1.089, H16 1.082
Cl8: C7 1.796

Double bonds: C1=C2, C3=C4, C5=N6

C3=C4 Z: C2 and C5 on the same side
C5=N6 Z: C4 and C7 on the same side

SMILES: C=C/C=C\C=N/CCl

31
C13H16OS
C -4.296 0.527 -1.441
C -2.821 0.282 -1.584
C -2.337 -0.811 -2.298
C -0.969 -1.025 -2.440
C -0.051 -0.147 -1.873
C 1.432 -0.406 -1.994
C 1.931 -1.103 -0.755
S 2.185 -2.710 -0.638
O 2.076 -0.220 0.227
C 2.415 -0.703 1.540
C 2.391 0.467 2.463
C 1.990 0.224 3.892
C 1.063 0.954 2.962
C -0.530 0.947 -1.152
C -1.895 1.156 -1.011
H -4.570 0.676 -0.397
H -4.598 1.421 -1.989
H -4.872 -0.312 -1.826
H -3.035 -1.504 -2.750
H -0.611 -1.885 -2.993
H 1.639 -1.035 -2.854
H 1.969 0.538 -2.097
H 3.392 -1.183 1.489
H 1.682 -1.457 1.830
H 3.154 1.213 2.290
H 2.496 0.792 4.657
H 1.730 -0.786 4.173
H 0.186 0.431 2.612
H 0.936 2.016 3.103
H 0.171 1.631 -0.693
H -2.249 2.012 -0.450

Bonds of each atom but hydrogen, with their lengths:
C1: C2 1.502, H16 1.090, H17 1.091, H18 1.088
C2: C1 1.502, C3 1.392, C15 1.396
C3: C2 1.392, C4 1.392, H19 1.082
C4: C3 1.392, C5 1.391, H20 1.083
C5: C4 1.391, C6 1.510, C14 1.395
C6: C5 1.510, C7 1.507, H21 1.085, H22 1.091
C7: C6 1.507, S8 1.631, O9 1.329
S8: C7 1.631
O9: C7 1.329, C10 1.440
C10: O9 1.440, C11 1.490, H23 1.090, H24 1.091
C11: C10 1.490, C12 1.504, C13 1.500, H25 1.081
C12: C11 1.504, C13 1.502, H26 1.079, H27 1.080
C13: C11 1.500, C12 1.502, H28 1.079, H29 1.079
C14: C5 1.395, C15 1.388, H30 1.082
C15: C2 1.396, C14 1.388, H31 1.083

Double bond: C7=S8
Aromatic bonds: C2:C3, C2:C15, C3:C4, C4:C5, C5:C14, C14:C15

SMILES: Cc1ccc(CC(=S)OCC2CC2)cc1